Conformers, calculated (gas phase, atoms numbered as in the SMILES, hydrogens last, ±0.1 kcal/mol):

N[C@@H]1CCS[C@H]([C@H](NC2CCCCC2)C(=O)Oc2cn[nH]c2)C1

conformer: shape | energy above the lowest (kcal/mol)
- 1: H24-N1-C2-C3 -180°; S5-C6-C7-N8 57°; C6-C7-N8-C9 49°; C7-N8-C9-C10 -178°; C6-C7-C15-O16 92°; N1 on C2 equatorial; C7 on C6 equatorial; N8 on C9 axial | 0.00
- 2: H24-N1-C2-C3 -62°; S5-C6-C7-N8 56°; C6-C7-N8-C9 51°; C7-N8-C9-C10 -178°; C6-C7-C15-O16 -89°; N1 on C2 equatorial; C7 on C6 equatorial; N8 on C9 axial | 0.75
- 3: H24-N1-C2-C3 180°; S5-C6-C7-N8 164°; C6-C7-N8-C9 178°; C7-N8-C9-C10 167°; C6-C7-C15-O16 61° | 1.88
- 4: H24-N1-C2-C3 66°; S5-C6-C7-N8 -63°; C6-C7-N8-C9 130°; C7-N8-C9-C10 65°; C6-C7-C15-O16 115°; hydrogen bond N8-H···O16 2.23 Å | 3.35
- 5: H24-N1-C2-C3 -169°; S5-C6-C7-N8 56°; C6-C7-N8-C9 174°; C7-N8-C9-C10 162°; C6-C7-C15-O16 88° | 3.50

N[C@@H]1CCS[C@@H](/C=N/O)C1

- 1: H11-N1-C2-C3 66°; S5-C6-C7-N8 123°; C7-N8-O9-H20 180°; N1 on C2 equatorial; C7 on C6 axial | 0.00
- 2: H11-N1-C2-C3 -177°; S5-C6-C7-N8 128°; C7-N8-O9-H20 -179°; N1 on C2 equatorial; C7 on C6 axial | 0.04
- 3: H11-N1-C2-C3 -177°; S5-C6-C7-N8 118°; C7-N8-O9-H20 179°; N1 on C2 axial; C7 on C6 equatorial | 0.44
- 4: H11-N1-C2-C3 -178°; S5-C6-C7-N8 -123°; C7-N8-O9-H20 -179°; N1 on C2 equatorial; C7 on C6 axial | 1.05
- 5: H11-N1-C2-C3 67°; S5-C6-C7-N8 122°; C7-N8-O9-H20 179°; N1 on C2 axial; C7 on C6 equatorial | 2.08

N[C@@H]1CCS[C@@H](/C=N\O)C1

- 1: H11-N1-C2-C3 -61°; S5-C6-C7-N8 -155°; C7-N8-O9-H20 177°; N1 on C2 equatorial; C7 on C6 axial | 0.00
- 2: H11-N1-C2-C3 -175°; S5-C6-C7-N8 -152°; C7-N8-O9-H20 179°; N1 on C2 axial; C7 on C6 equatorial | 1.19
- 3: H11-N1-C2-C3 -58°; S5-C6-C7-N8 -117°; C7-N8-O9-H20 180°; N1 on C2 axial; C7 on C6 equatorial | 1.74
- 4: H11-N1-C2-C3 -58°; S5-C6-C7-N8 72°; C7-N8-O9-H20 -178°; N1 on C2 axial; C7 on C6 equatorial | 2.99
- 5: H11-N1-C2-C3 -178°; S5-C6-C7-N8 -153°; C7-N8-O9-H20 178° | 4.37

N[C@@H]1CCS[C@H](/C=N/O)C1

- 1: H11-N1-C2-C3 -178°; S5-C6-C7-N8 119°; C7-N8-O9-H20 179°; N1 on C2 equatorial; C7 on C6 equatorial | 0.00
- 2: H11-N1-C2-C3 64°; S5-C6-C7-N8 120°; C7-N8-O9-H20 179°; N1 on C2 equatorial; C7 on C6 equatorial | 0.12
- 3: H11-N1-C2-C3 -179°; S5-C6-C7-N8 -120°; C7-N8-O9-H20 -180°; N1 on C2 equatorial; C7 on C6 equatorial | 0.32
- 4: H11-N1-C2-C3 64°; S5-C6-C7-N8 -119°; C7-N8-O9-H20 -180°; N1 on C2 equatorial; C7 on C6 equatorial | 0.56
- 5: H11-N1-C2-C3 178°; S5-C6-C7-N8 125°; C7-N8-O9-H20 179°; N1 on C2 axial; C7 on C6 axial | 0.95

N[C@@H]1CCS[C@@H](CCO)[C@@H](CCCO)C1

- 1: H16-N1-C2-C3 -169°; S5-C6-C7-C8 -45°; C6-C7-C8-O9 -51°; C7-C8-O9-H28 81°; C6-C10-C11-C12 -53° | 0.00
- 2: H16-N1-C2-C3 56°; S5-C6-C7-C8 -64°; C6-C7-C8-O9 75°; C7-C8-O9-H28 -60°; C6-C10-C11-C12 -163° | 0.66
- 3: H16-N1-C2-C3 58°; S5-C6-C7-C8 -59°; C6-C7-C8-O9 -177°; C7-C8-O9-H28 61°; C6-C10-C11-C12 -158° | 1.26
- 4: H16-N1-C2-C3 68°; S5-C6-C7-C8 71°; C6-C7-C8-O9 -175°; C7-C8-O9-H28 177°; C6-C10-C11-C12 -159° | 1.82
- 5: H16-N1-C2-C3 -169°; S5-C6-C7-C8 -59°; C6-C7-C8-O9 -174°; C7-C8-O9-H28 -67°; C6-C10-C11-C12 -55° | 1.86

N[C@@H]1CCS[C@H](CCO)[C@@H](CCCO)C1

- 1: H16-N1-C2-C3 -53°; S5-C6-C7-C8 163°; C6-C7-C8-O9 -53°; C7-C8-O9-H28 -64°; C6-C10-C11-C12 -68°; hydrogen bond O14-H···O9 2.02 Å | 0.00
- 2: H16-N1-C2-C3 -50°; S5-C6-C7-C8 -80°; C6-C7-C8-O9 57°; C7-C8-O9-H28 19°; C6-C10-C11-C12 -166° | 1.57
- 3: H16-N1-C2-C3 -164°; S5-C6-C7-C8 175°; C6-C7-C8-O9 -63°; C7-C8-O9-H28 -175°; C6-C10-C11-C12 -164°; hydrogen bond O14-H···N1 2.17 Å | 1.93
- 4: H16-N1-C2-C3 67°; S5-C6-C7-C8 76°; C6-C7-C8-O9 65°; C7-C8-O9-H28 -173°; C6-C10-C11-C12 -60° | 3.61
- 5: H16-N1-C2-C3 -172°; S5-C6-C7-C8 71°; C6-C7-C8-O9 178°; C7-C8-O9-H28 -61°; C6-C10-C11-C12 -172° | 4.58